Calculated bond strengths (gas phase, 298.15 K, from a machine-learned potential, ±0.02 eV)

COc1ccc(C(O)S)cc1:

bond: radicals formed | bond dissociation enthalpy (eV)
C-O: [CH3] (methyl radical) + [O]c1ccc(C(O)S)cc1 | 2.787
C-O: C[O] (methoxy radical) + OC(S)c1cc[c]cc1 | 4.425
C-C: COc1cc[c]cc1 + O[CH]S | 4.219
C-O: COc1ccc([CH]S)cc1 + [OH] (hydroxyl radical) | 3.482
C-S: COc1ccc([CH]O)cc1 + [SH] (sulfanyl radical) | 2.650
C-H: [CH2]Oc1ccc(C(O)S)cc1 + [H] (hydrogen atom) | 4.234
C-H: COc1[c]cc(C(O)S)cc1 + [H] (hydrogen atom) | 4.894
C-H: COc1c[c]c(C(O)S)cc1 + [H] (hydrogen atom) | 4.896
C-H: COc1ccc([C](O)S)cc1 + [H] (hydrogen atom) | 3.561
O-H: COc1ccc(C([O])S)cc1 + [H] (hydrogen atom) | 4.468
S-H: COc1ccc(C(O)[S])cc1 + [H] (hydrogen atom) | 3.781

CCC1CN(C(C)C)CCO1:

C-C: [CH3] (methyl radical) + [CH2]C1CN(C(C)C)CCO1 | 3.933
C-C: [CH2]C (ethyl radical) + CC(C)N1C[CH]OCC1 | 3.841
C-N: CCC1C[N]CCO1 + C[CH]C (isopropyl radical) | 3.392
C-C: C[CH]N1CCOC(CC)C1 + [CH3] (methyl radical) | 3.520
C-H: [CH2]CC1CN(C(C)C)CCO1 + [H] (hydrogen atom) | 4.403
C-H: C[CH]C1CN(C(C)C)CCO1 + [H] (hydrogen atom) | 4.338
C-H: CC[C]1CN(C(C)C)CCO1 + [H] (hydrogen atom) | 4.164
C-H: CCC1[CH]N(C(C)C)CCO1 + [H] (hydrogen atom) | 3.986
C-H: CCC1CN([C](C)C)CCO1 + [H] (hydrogen atom) | 3.991
C-H: [CH2]C(C)N1CCOC(CC)C1 + [H] (hydrogen atom) | 4.390
C-H: CCC1CN(C(C)C)[CH]CO1 + [H] (hydrogen atom) | 3.986
C-H: CCC1CN(C(C)C)C[CH]O1 + [H] (hydrogen atom) | 4.205

COCC(Cl)c1ccc(N)cc1:

C-O: [CH3] (methyl radical) + Nc1ccc(C(Cl)C[O])cc1 | 3.626
C-O: C[O] (methoxy radical) + [CH2]C(Cl)c1ccc(N)cc1 | 3.681
C-C: [CH2]OC + Nc1ccc([CH]Cl)cc1 | 3.145
C-Cl: COC[CH]c1ccc(N)cc1 + [Cl] (chlorine atom) | 3.160
C-C: COC[CH]Cl + Nc1cc[c]cc1 | 4.428
C-N: COCC(Cl)c1cc[c]cc1 + [NH2] (amino radical) | 4.531
C-H: [CH2]OCC(Cl)c1ccc(N)cc1 + [H] (hydrogen atom) | 4.186
C-H: CO[CH]C(Cl)c1ccc(N)cc1 + [H] (hydrogen atom) | 4.030
C-H: COC[C](Cl)c1ccc(N)cc1 + [H] (hydrogen atom) | 3.716
C-H: COCC(Cl)c1[c]cc(N)cc1 + [H] (hydrogen atom) | 4.884
C-H: COCC(Cl)c1c[c]c(N)cc1 + [H] (hydrogen atom) | 4.919
N-H: COCC(Cl)c1ccc([NH])cc1 + [H] (hydrogen atom) | 3.938

CC(=O)ON1CCN(C(C)(C)C)CC1:

C-C: [CH3] (methyl radical) + CC(C)(C)N1CCN(O[C]=O)CC1 | 3.969
C-O: C[C]=O (acetyl radical) + CC(C)(C)N1CCN([O])CC1 | 2.886
N-O: CC([O])=O + CC(C)(C)N1CC[N]CC1 | 2.387
C-N: CC(=O)ON1CC[N]CC1 + C[C](C)C (tert-butyl radical) | 3.327
C-C: C[C](C)N1CCN(OC(C)=O)CC1 + [CH3] (methyl radical) | 3.519
C-H: [CH2]C(=O)ON1CCN(C(C)(C)C)CC1 + [H] (hydrogen atom) | 4.263
C-H: CC(=O)ON1[CH]CN(C(C)(C)C)CC1 + [H] (hydrogen atom) | 4.180
C-H: CC(=O)ON1C[CH]N(C(C)(C)C)CC1 + [H] (hydrogen atom) | 4.000
C-H: [CH2]C(C)(C)N1CCN(OC(C)=O)CC1 + [H] (hydrogen atom) | 4.391